**Geometry, computed (isolated molecules, Å, at the energy minimum)**

19
C6H10N2O
N 0.671 0.166 0.029
C 1.294 -1.915 0.224
H 1.420 -2.978 0.109
H 1.991 0.895 1.540
H -1.847 2.412 0.277
N 2.033 -1.198 1.136
H -0.287 -0.830 -2.472
H -1.553 -1.135 -1.282
C -0.528 -1.383 -1.563
H -1.991 0.652 0.338
C 1.630 0.041 0.991
C -0.061 1.374 -0.289
H 0.590 2.223 -0.086
H -0.638 0.761 2.203
C -1.326 1.495 0.545
H -0.496 -2.443 -1.801
H -0.306 1.375 -1.351
O -1.039 1.588 1.924
C 0.441 -1.100 -0.471

Structure: Cc1cncn1CCO

28
C14H12N2
C -0.958 2.050 -1.105
H 2.538 0.380 -1.125
H -4.010 2.781 0.013
H -2.207 3.747 -1.381
C 2.131 -2.425 1.712
H -0.052 3.571 -2.316
C 1.923 -1.242 1.020
C -0.257 -2.004 0.350
H -1.179 -1.849 -0.193
C -0.060 -3.191 1.038
C -2.326 2.686 -1.138
C 1.137 -3.405 1.722
H -0.823 -3.956 1.042
C 0.729 -1.013 0.329
H -2.900 2.240 -1.953
H -1.562 0.427 0.138
C 0.515 0.251 -0.408
H -2.635 2.943 0.865
N 1.516 -5.623 3.009
H 3.052 -2.592 2.251
H 2.174 2.499 -2.331
H 2.686 -0.477 1.033
C 1.565 0.852 -1.105
C -0.742 0.859 -0.417
C 1.358 2.040 -1.792
C 1.347 -4.631 2.434
C 0.103 2.639 -1.788
N -3.063 2.440 0.098

Structure: N#Cc1ccc(-c2cccc(CN)c2)cc1

15
C7H7F
H -0.920 0.273 0.077
C 1.644 1.190 -0.321
C -0.637 -1.878 0.269
H 2.175 1.232 -1.276
H -2.733 -1.449 0.461
C -0.213 3.100 -0.277
H 2.393 1.405 0.445
F -2.342 -3.426 0.624
C 0.629 2.239 -0.298
C 1.110 -0.200 -0.113
C -0.176 -0.516 0.072
H 0.084 -2.685 0.272
H -0.947 3.867 -0.262
H 1.856 -0.987 -0.118
C -1.924 -2.164 0.445

Structure: C#CC/C=C/C=C/F

15
C7H7F
C -0.051 1.092 -0.538
H 2.029 -3.956 -0.565
C 0.390 -2.395 -0.450
C -0.235 -0.110 -1.100
C 1.262 -3.224 -0.514
H -0.466 0.656 1.588
C -0.197 1.417 0.869
H -0.064 -0.213 -2.163
H 0.287 3.505 0.709
H 0.247 1.909 -1.185
H -0.892 -1.168 0.657
C -0.651 -1.367 -0.385
H -1.559 -1.761 -0.847
F -0.111 2.960 2.612
C 0.010 2.654 1.314

Structure: C#CC/C=C\C=C\F

17
C5H8N2O2
C -0.821 -1.237 2.230
H 0.775 2.128 -0.160
H -1.897 -1.421 2.168
C -0.389 -0.444 1.036
H -0.323 -2.208 2.222
N 0.074 0.786 1.210
H 0.332 -0.327 -2.993
C 0.095 0.308 -0.985
H -0.470 1.231 -2.823
O 1.521 1.352 -2.630
N 0.351 1.229 -0.030
C -0.393 -0.801 -0.330
C 0.329 0.607 -2.429
H -0.700 -1.732 -0.773
H 2.262 0.803 -2.365
O -0.519 -0.581 3.441
H -0.226 0.307 3.211

Structure: OCc1cc(CO)[nH]n1

40
C11H19F3O6S
C 1.152 -0.144 -0.367
H 0.874 3.334 1.721
H 0.613 1.717 2.362
H -2.621 1.782 -1.211
F 1.515 -1.687 -3.442
H -2.927 0.044 -2.971
F 3.070 -0.681 -2.340
H -1.942 -0.363 2.285
O 1.092 -1.102 -1.413
H 1.275 2.661 -1.241
C -0.494 -0.477 1.002
F 1.365 0.423 -3.016
C -0.095 2.031 0.318
O -3.013 -1.528 -1.618
C -0.215 0.570 -0.122
H 0.281 3.955 -0.579
H 2.103 -2.200 3.400
C 1.336 -2.785 2.903
O -1.026 -0.085 2.243
C 0.277 2.907 -0.875
C 0.997 -0.825 1.008
H 1.499 -3.848 3.066
C -2.416 0.725 -1.012
O -1.049 0.425 -1.242
C -3.210 -0.166 -1.936
H -1.054 -1.305 0.560
H 0.340 -2.496 3.232
H -1.089 2.320 0.673
S 1.451 -2.541 1.157
O 2.824 -2.666 0.766
H -2.082 -1.720 -1.763
H 1.549 -0.278 1.770
C 1.750 -0.763 -2.533
H -4.274 0.036 -1.821
C 0.881 2.274 1.468
H 1.906 2.025 1.184
H -0.417 2.780 -1.703
H -2.690 0.506 0.024
O 0.436 -3.341 0.539
H 2.026 0.490 -0.478

Structure: CC(C)[C@]1(OCCO)[C@H](O)[C@@H](S(C)(=O)=O)[C@H]1OC(F)(F)F